Isomers of C11H17FN6O3, computed (gas phase, 298.15 K, from a machine-learned potential, ±0.3 kcal/mol)

isomer: relative enthalpy (kcal/mol)
CNC[C@@H](C[N+](=O)[O-])[C@H]1C[C@@H]1C(=O)Nc1nn(C)nc1F: 0.0
CNC[C@@H](C[N+](=O)[O-])[C@@H]1C[C@H]1C(=O)Nc1nn(C)nc1F: 1.2
CNC[C@@H](C[N+](=O)[O-])[C@@H]1C[C@@H]1C(=O)Nc1nn(C)nc1F: 2.9